## Computed isomers (gas phase, 298.15 K)

### C4H8ClNO (±0.3 kcal/mol)

| isomer | relative enthalpy (kcal/mol) |
| --- | --- |
| CC[C@H](Cl)C(N)=O | 0.0 |
| N[C@H](Cl)CCC=O | 18.1 |

### C10H13NOS (±0.6 kcal/mol)

| isomer | relative enthalpy (kcal/mol) |
| --- | --- |
| C=C[C@H](c1ccc(N)cc1)[S@@](C)=O | 41.0 |
| CSCCc1cccc(C(N)=O)c1 | 0.0 |
| NCOC(=S)CCc1ccccc1 | 18.3 |

### C18H11N3O2 (±1 kcal/mol)

| isomer | relative enthalpy (kcal/mol) |
| --- | --- |
| O=C(Oc1ccc2ncnnc2c1)c1cccc2ccccc12 | 6.4 |
| O=C(Oc1ccccc1)c1ccc2ccc3ncnnc3c2c1 | 0.0 |